## Bond dissociation enthalpies, calculated (isolated molecules, 298.15 K, from a machine-learned potential, ±0.5 kcal/mol)

### CC(=O)NCC(N)CF

bond: radicals formed, bond dissociation enthalpy (kcal/mol)
C-C: [CH3] + NC(CF)CN[C]=O, 88.7
C-N: C[C]=O + [NH]CC(N)CF, 96.9
C-N: CC([NH])=O + [CH2]C(N)CF, 97.2
C-C: [CH2]NC(C)=O + N[CH]CF, 77.0
C-N: CC(=O)NC[CH]CF + [NH2], 89.1
C-C: CC(=O)NC[CH]N + [CH2]F, 84.7
C-F: [CH2]C(N)CNC(C)=O + [F], 113.4
C-H: [CH2]C(=O)NCC(N)CF + [H], 98.4
N-H: CC(=O)[N]CC(N)CF + [H], 108.0
C-H: CC(=O)N[CH]C(N)CF + [H], 92.1
C-H: CC(=O)NC[C](N)CF + [H], 88.9
N-H: CC(=O)NCC([NH])CF + [H], 100.8
C-H: CC(=O)NCC(N)[CH]F + [H], 100.6

### CC(=O)NCC(N)c1ccccc1

C-C: [CH3] + NC(CN[C]=O)c1ccccc1, 88.4
C-N: C[C]=O + [NH]CC(N)c1ccccc1, 97.8
C-N: CC([NH])=O + [CH2]C(N)c1ccccc1, 97.8
C-C: [CH2]NC(C)=O + N[CH]c1ccccc1, 66.6
C-N: CC(=O)NC[CH]c1ccccc1 + [NH2], 79.4
C-C: CC(=O)NC[CH]N + [c]1ccccc1, 94.8
C-H: [CH2]C(=O)NCC(N)c1ccccc1 + [H], 98.1
N-H: CC(=O)[N]CC(N)c1ccccc1 + [H], 107.2
C-H: CC(=O)N[CH]C(N)c1ccccc1 + [H], 92.4
C-H: CC(=O)NC[C](N)c1ccccc1 + [H], 79.9
N-H: CC(=O)NCC([NH])c1ccccc1 + [H], 100.2
C-H: CC(=O)NCC(N)c1[c]cccc1 + [H], 111.9
C-H: CC(=O)NCC(N)c1c[c]ccc1 + [H], 112.1
C-H: CC(=O)NCC(N)c1cc[c]cc1 + [H], 112.8